Isomers, computed (isolated molecules, 298.15 K)

C12H27NOSi (±0.011 eV)

| isomer | ΔH relative to the lowest isomer listed (eV) |
| --- | --- |
| CCO[C@@H]1CCC[C@@H](CC[Si](C)(C)C)N1 | 0.000 |
| CCO[C@@H]1CCC[C@H](CC[Si](C)(C)C)N1 | 0.060 |

C14H25ClSi (±0.011 eV)

| isomer | ΔH relative to the lowest isomer listed (eV) |
| --- | --- |
| C=C[C@@H]1CC[C@@H](Cl)[C@H]2CCC[C@]12[Si](C)(C)C | 0.330 |
| C=C[C@@H]1CC[C@@H](Cl)[C@H]2CCC[C@@]12[Si](C)(C)C | 0.000 |
| C=C[C@@H]1CC[C@@H](Cl)[C@@H]2CCC[C@@]12[Si](C)(C)C | 0.192 |
| C=C[C@@H]1CC[C@H](Cl)[C@@H]2CCC[C@@]12[Si](C)(C)C | 0.280 |

C7H14F2O3 (±0.02 eV)

| isomer | ΔH relative to the lowest isomer listed (eV) |
| --- | --- |
| COC(CCCO)(OC)C(F)F | 0.000 |
| COCCC(OC)(OC)C(F)F | 0.403 |

C11H18OS2 (±0.01 eV)

| isomer | ΔH relative to the lowest isomer listed (eV) |
| --- | --- |
| C1C[C@@H]2SCC[C@@H]2[C@H]2COCS[C@H]2C1 | 0.163 |
| C1C[C@@H]2SCC[C@@H]2[C@H]2COCS[C@@H]2C1 | 0.000 |
| C1C[C@@H]2SCC[C@@H]2[C@@H]2COCS[C@@H]2C1 | 0.194 |
| C1C[C@@H]2SCC[C@@H]2[C@@H]2COCS[C@H]2C1 | 0.165 |

C14H23FN4 (±0.013 eV)

| isomer | ΔH relative to the lowest isomer listed (eV) |
| --- | --- |
| CCc1n[nH]c(F)c1[C@@H](CN)N[C@H]1[C@@H]2CCCC[C@@H]21 | 0.000 |
| CCc1n[nH]c(F)c1[C@@H](CN)N[C@@H]1[C@@H]2CCCC[C@@H]21 | 0.009 |

C4H6ClNO4S (±0.009 eV)

| isomer | ΔH relative to the lowest isomer listed (eV) |
| --- | --- |
| NS(=O)(=O)[C@@H]1C[C@]1(Cl)C(=O)O | 0.000 |
| NS(=O)(=O)[C@@H]1C[C@@]1(Cl)C(=O)O | 0.023 |

C17H24N6S (±0.015 eV)

| isomer | ΔH relative to the lowest isomer listed (eV) |
| --- | --- |
| c1nnc2cc(CCN3CC[C@@H]4CCCSC[C@H]4CC3)nnc2n1 | 0.020 |
| c1nnc2cc(CCN3CC[C@@H]4CCCSC[C@@H]4CC3)nnc2n1 | 0.000 |

C13H17NOS (±0.011 eV)

| isomer | ΔH relative to the lowest isomer listed (eV) |
| --- | --- |
| C[S@@](=O)[C@H]1C=CCC[C@@H]1c1ccc(N)cc1 | 0.000 |
| C[S@@](=O)[C@H]1C=CCC[C@H]1c1ccc(N)cc1 | 0.099 |
| C[S@@](=O)[C@@H]1C=CCC[C@@H]1c1ccc(N)cc1 | 0.040 |
| C[S@@](=O)[C@@H]1C=CCC[C@H]1c1ccc(N)cc1 | 0.003 |